Bond strengths, calculated (isolated molecules, 298.15 K, some bonds left out, ±2 kJ/mol)

COC(=O)OCOC(C)=O:

bond: radicals formed | bond dissociation enthalpy (kJ/mol)
C-O: methoxy radical, C[O] + CC(=O)OCO[C]=O | 430.0
C-H: COC(=O)O[CH]OC(C)=O + hydrogen atom, [H] | 423.4
C-H: [CH2]OC(=O)OCOC(C)=O + hydrogen atom, [H] | 418.9
C-O: CO[C]=O + CC(=O)OC[O] | 413.6
C-H: [CH2]C(=O)OCOC(=O)OC + hydrogen atom, [H] | 412.4
C-O: COC(=O)OC[O] + acetyl radical, C[C]=O | 402.6
C-C: COC(=O)OCO[C]=O + methyl radical, [CH3] | 395.5
C-O: COC([O])=O + [CH2]OC(C)=O | 378.2
C-O: [CH2]OC(=O)OC + CC([O])=O | 376.8
C-O: methyl radical, [CH3] + CC(=O)OCOC([O])=O | 371.1

CC(C)c1cccnc1Br:

C-H: CC(C)c1c[c]cnc1Br + hydrogen atom, [H] | 475.5
C-H: CC(C)c1[c]ccnc1Br + hydrogen atom, [H] | 465.5
C-H: CC(C)c1cc[c]nc1Br + hydrogen atom, [H] | 454.0
C-C: isopropyl radical, C[CH]C + Brc1[c]cccn1 | 429.7
C-H: [CH2]C(C)c1cccnc1Br + hydrogen atom, [H] | 424.3
C-H: C[C](C)c1cccnc1Br + hydrogen atom, [H] | 382.4
C-Br: CC(C)c1[c]nccc1 + bromine atom, [Br] | 320.5
C-C: methyl radical, [CH3] + C[CH]c1cccnc1Br | 320.0

CSc1cc2cccc([N+](=O)[O-])c2[nH]1:

C-H: CSc1[c]c2cccc([N+](=O)[O-])c2[nH]1 + hydrogen atom, [H] | 504.3
C-H: CSc1cc2cc[c]c([N+](=O)[O-])c2[nH]1 + hydrogen atom, [H] | 484.6
C-H: CSc1cc2c[c]cc([N+](=O)[O-])c2[nH]1 + hydrogen atom, [H] | 476.0
C-H: CSc1cc2[c]ccc([N+](=O)[O-])c2[nH]1 + hydrogen atom, [H] | 474.9
N-H: CSC1=Cc2cccc([N+](=O)[O-])c2[N]1 + hydrogen atom, [H] | 416.8
C-H: [CH2]Sc1cc2cccc([N+](=O)[O-])c2[nH]1 + hydrogen atom, [H] | 396.8
C-S: C[S] + O=[N+]([O-])c1cccc2c[c][nH]c12 | 391.4
C-N: CSc1cc2ccc[c]c2[nH]1 + O=[N+][O-] | 325.2
C-S: methyl radical, [CH3] + O=[N+]([O-])c1cccc2cc([S])[nH]c12 | 256.7

CCN1CC(S(C)(=O)=O)CC1=O:

C-H: [CH2]S(=O)(=O)C1CC(=O)N(CC)C1 + hydrogen atom, [H] | 438.7
C-H: [CH2]CN1CC(S(C)(=O)=O)CC1=O + hydrogen atom, [H] | 428.2
C-H: CCN1C[C](S(C)(=O)=O)CC1=O + hydrogen atom, [H] | 411.2
C-N: ethyl radical, [CH2]C + CS(=O)(=O)C1C[N]C(=O)C1 | 399.7
C-H: CCN1CC(S(C)(=O)=O)[CH]C1=O + hydrogen atom, [H] | 397.1
C-H: C[CH]N1CC(S(C)(=O)=O)CC1=O + hydrogen atom, [H] | 388.8
C-H: CCN1[CH]C(S(C)(=O)=O)CC1=O + hydrogen atom, [H] | 379.8
C-C: methyl radical, [CH3] + [CH2]N1CC(S(C)(=O)=O)CC1=O | 347.6
C-S: CCN1CC([S](=O)=O)CC1=O + methyl radical, [CH3] | 303.0
C-S: CCN1C[CH]CC1=O + C[S](=O)=O | 292.6

OCc1cccc(OCF)c1:

C-F: [CH2]Oc1cccc(CO)c1 + fluorine atom, [F] | 482.4
C-H: OCc1[c]ccc(OCF)c1 + hydrogen atom, [H] | 477.0
C-H: OCc1cc[c]c(OCF)c1 + hydrogen atom, [H] | 475.4
C-H: OCc1[c]c(OCF)ccc1 + hydrogen atom, [H] | 474.4
C-H: OCc1c[c]cc(OCF)c1 + hydrogen atom, [H] | 471.0
O-H: [O]Cc1cccc(OCF)c1 + hydrogen atom, [H] | 438.9
C-H: OCc1cccc(O[CH]F)c1 + hydrogen atom, [H] | 420.6
C-C: [CH2]O + FCOc1c[c]ccc1 | 414.6
C-O: OCc1c[c]ccc1 + [O]CF | 411.5
C-H: O[CH]c1cccc(OCF)c1 + hydrogen atom, [H] | 346.9
C-O: hydroxyl radical, [OH] + [CH2]c1cccc(OCF)c1 | 339.8
C-O: [O]c1cccc(CO)c1 + [CH2]F | 307.3

Fc1nnc(Oc2nncc3noc(F)c23)s1:

C-F: Fc1nnc(Oc2nncc3no[c]c23)s1 + fluorine atom, [F] | 538.1
C-F: fluorine atom, [F] + Fc1onc2cnnc(Oc3nn[c]s3)c12 | 513.0
C-H: Fc1nnc(Oc2nn[c]c3noc(F)c23)s1 + hydrogen atom, [H] | 459.5
C-O: Fc1nn[c]s1 + [O]c1nncc2noc(F)c12 | 342.5
C-O: [O]c1nnc(F)s1 + Fc1onc2cnn[c]c12 | 308.9

CCc1c(C(=O)C(=O)c2nnc(C#N)[nH]2)ncc2nnncc12:

C-C: CCc1c(C(=O)C(=O)c2nn[c][nH]2)ncc2nnncc12 + [C]#N | 557.6
C-H: CCc1c(C(=O)C(=O)c2nnc(C#N)[nH]2)n[c]c2nnncc12 + hydrogen atom, [H] | 460.2
N-H: CCc1c(C(=O)C(=O)C2=NN=C(C#N)[N]2)ncc2nnncc12 + hydrogen atom, [H] | 452.6
C-C: ethyl radical, [CH2]C + N#Cc1nnc(C(=O)C(=O)c2[c]c3cnnnc3cn2)[nH]1 | 444.6
C-H: [CH2]Cc1c(C(=O)C(=O)c2nnc(C#N)[nH]2)ncc2nnncc12 + hydrogen atom, [H] | 428.8
C-C: CCc1c(C(=O)[C]=O)ncc2nnncc12 + N#Cc1nn[c][nH]1 | 402.8
C-C: CCc1[c]ncc2nnncc12 + N#Cc1nnc(C(=O)[C]=O)[nH]1 | 372.5
C-H: C[CH]c1c(C(=O)C(=O)c2nnc(C#N)[nH]2)ncc2nnncc12 + hydrogen atom, [H] | 365.9
C-C: CCc1c([C]=O)ncc2nnncc12 + N#Cc1nnc([C]=O)[nH]1 | 329.3
C-C: methyl radical, [CH3] + [CH2]c1c(C(=O)C(=O)c2nnc(C#N)[nH]2)ncc2nnncc12 | 318.7

C=C(C)C(O)C=CC(=O)S:

C-H: [CH]=C(C)C(O)C=CC(=O)S + hydrogen atom, [H] | 469.2
C-H: C=C(C)C(O)C=[C]C(=O)S + hydrogen atom, [H] | 466.5
C-H: C=C(C)C(O)[C]=CC(=O)S + hydrogen atom, [H] | 453.7
O-H: C=C(C)C([O])C=CC(=O)S + hydrogen atom, [H] | 453.2
C-C: C=[C]C(O)C=CC(=O)S + methyl radical, [CH3] | 427.4
C-C: [CH]=CC(O)C(=C)C + O=[C]S | 396.9
C-H: [CH2]C(=C)C(O)C=CC(=O)S + hydrogen atom, [H] | 373.2
S-H: C=C(C)C(O)C=CC(=O)[S] + hydrogen atom, [H] | 370.9
C-C: C=C(C)[CH]O + [CH]=CC(=O)S | 356.2
C-S: C=C(C)C(O)C=C[C]=O + sulfanyl radical, [SH] | 310.8
C-O: C=C(C)[CH]C=CC(=O)S + hydroxyl radical, [OH] | 297.6
C-C: C=[C]C + O=C(S)C=C[CH]O | 289.2
C-H: C=C(C)[C](O)C=CC(=O)S + hydrogen atom, [H] | 274.4